Computed conformers of COC[C@@H](O)C(=O)Cc1ccccc1 (gas phase, atoms numbered as in the SMILES, hydrogens last, ±0.4 kJ/mol)

conformer	shape	ΔE (kJ/mol)
1	C1-O2-C3-C4 -177°; O2-C3-C4-O5 165°; C3-C4-O5-H21 117°; C3-C4-C6-O7 -113°; C4-C6-C8-C9 70°; hydrogen bond O5-H···O7 1.97 Å	0.0
2	C1-O2-C3-C4 173°; O2-C3-C4-O5 -76°; C3-C4-O5-H21 121°; C3-C4-C6-O7 -126°; C4-C6-C8-C9 54°; hydrogen bond O5-H···O7 1.99 Å	1.6
3	C1-O2-C3-C4 -179°; O2-C3-C4-O5 -56°; C3-C4-O5-H21 44°; C3-C4-C6-O7 53°; C4-C6-C8-C9 77°; hydrogen bond O5-H···O2 2.21 Å	2.6
4	C1-O2-C3-C4 -173°; O2-C3-C4-O5 56°; C3-C4-O5-H21 -43°; C3-C4-C6-O7 73°; C4-C6-C8-C9 75°; hydrogen bond O5-H···O2 2.19 Å	2.7